## Conformers of C#C[C@@H]1CC[C@H](CC(C)=O)C1=O (calculated, isolated molecules, atoms numbered as in the SMILES, hydrogens last, machine-learned potential, ±0.4 kJ/mol)

conformer,shape,energy above the lowest (kJ/mol)
1,C5-C6-C7-C8 73°; C6-C7-C8-C9 -174°,0.0
2,C5-C6-C7-C8 168°; C6-C7-C8-C9 136°,3.3
3,C5-C6-C7-C8 74°; C6-C7-C8-C9 -178°,4.6
4,C5-C6-C7-C8 -70°; C6-C7-C8-C9 -128°,9.4